Calculated conformers of C=C(C)/C=C\S (isolated molecules, atoms numbered as in the SMILES, hydrogens last, from a machine-learned potential, ±0.1 kcal/mol)

conformer: shape | relative energy (kcal/mol)
- 1: C1-C2-C4-C5 180°; C4-C5-S6-H14 -179° | 0.00
- 2: C1-C2-C4-C5 -36°; C4-C5-S6-H14 -166° | 0.56
- 3: C1-C2-C4-C5 -48°; C4-C5-S6-H14 -4° | 0.75
- 4: C1-C2-C4-C5 179°; C4-C5-S6-H14 1° | 1.85